Electron affinities of radicals, computed (gas phase, 298.15 K, ±1.9 kJ/mol)

{"radical": "NCOC(=O)[C](O)O", "anion": "NCOC(=O)[C-](O)O", "electron_affinity_kj_per_mol": 111}
{"radical": "[NH]CCC=CC(=O)CN", "anion": "[NH-]CCC=CC(=O)CN", "electron_affinity_kj_per_mol": 123}
{"radical": "N[CH]C(=O)C=CCCN", "anion": "N[CH-]C(=O)C=CCCN", "electron_affinity_kj_per_mol": 141}
{"radical": "[NH]CC(=O)C=CCCN", "anion": "[NH-]CC(=O)C=CCCN", "electron_affinity_kj_per_mol": 146}
{"radical": "N#CN1CC([NH])CC1=O", "anion": "N#CN1CC([NH-])CC1=O", "electron_affinity_kj_per_mol": 188}
{"radical": "CC1(C[O])OCCO1", "anion": "CC1(C[O-])OCCO1", "electron_affinity_kj_per_mol": 206}
{"radical": "CC(=N[O])B(O)O", "anion": "CC(=N[O-])B(O)O", "electron_affinity_kj_per_mol": 208}
{"radical": "[O]CC1CC(F)CO1", "anion": "[O-]CC1CC(F)CO1", "electron_affinity_kj_per_mol": 223}
{"radical": "COC([O])CC(C)(C)C", "anion": "COC([O-])CC(C)(C)C", "electron_affinity_kj_per_mol": 240}
{"radical": "[O]CC=CO[N+](=O)[O-]", "anion": "O=[N+]([O-])OC=CC[O-]", "electron_affinity_kj_per_mol": 241}
{"radical": "N#CN1CC(N)[CH]C1=O", "anion": "N#CN1CC(N)[CH-]C1=O", "electron_affinity_kj_per_mol": 247}
{"radical": "NCOC(=O)C([O])O", "anion": "NCOC(=O)C([O-])O", "electron_affinity_kj_per_mol": 273}
{"radical": "CC(=NO)B([O])O", "anion": "CC(=NO)B([O-])O", "electron_affinity_kj_per_mol": 375}